## Computed bonds broken and formed (isolated molecules, 298.15 K, bond dissociation enthalpies in kJ/mol, from a machine-learned potential, ±2 kJ/mol)

O=C(O)CC(O)CC(F)(F)F + BrBr -> O=C(O)Br + OC(CBr)CC(F)(F)F: ΔH 2 kJ/mol
  broken: C-C in O=C(O)CC(O)CC(F)(F)F 400, Br-Br in BrBr 192
  formed: C-Br in O=C(O)Br 288, C-Br in OC(CBr)CC(F)(F)F 302

NC(=O)C1CCC(=O)C(CO)C1 + C -> CC(=O)C1CCC(=O)C(CO)C1 + N: ΔH 50 kJ/mol
  broken: C-N in NC(=O)C1CCC(=O)C(CO)C1 412, C-H in C 438
  formed: C-C in CC(=O)C1CCC(=O)C(CO)C1 351, N-H in N 449